## Reaction enthalpies from bond strengths (calculated, gas phase, 298.15 K, bond dissociation enthalpies in kcal/mol, ±0.5 kcal/mol)

C#CCC(C)(C)C(=O)OC + F -> C#CF + COC(=O)C(C)(C)C; broken C-C in C#CCC(C)(C)C(=O)OC 126.2, F-H in F 136.3; formed C-F in C#CF 129.6, C-H in COC(=O)C(C)(C)C 102.3; ΔH 262.5 - 231.9 = 30.6 kcal/mol